**Enthalpies of isomers (calculated, isolated molecules, 298.15 K)**

C15H22N4O4S (±0.015 eV)

| isomer | ΔH relative to the lowest isomer listed (eV) |
| --- | --- |
| C=C[C@@H]1[C@@](C=C)(/N=C/CCOc2nnc[nH]2)C[C@]1(OC)S(C)(=O)=O | 0.000 |
| C=C[C@@H]1[C@](C=C)(/N=C/CCOc2nnc[nH]2)C[C@]1(OC)S(C)(=O)=O | 0.017 |
| C=C[C@@H]1[C@](C=C)(/N=C\CCOc2nnc[nH]2)C[C@@]1(OC)S(C)(=O)=O | 0.063 |
| C=C[C@@H]1[C@@](C=C)(/N=C\CCOc2nnc[nH]2)C[C@]1(OC)S(C)(=O)=O | 0.139 |

C15H12BrN3O2 (±0.04 eV)

| isomer | ΔH relative to the lowest isomer listed (eV) |
| --- | --- |
| CC(=O)c1cccc(/N=C(/C=N/O)c2cccnc2)c1Br | 0.770 |
| O=C(Cn1cc(CO)c2cnncc21)c1ccccc1Br | 0.000 |

C7H12N4S (±0.02 eV)

| isomer | ΔH relative to the lowest isomer listed (eV) |
| --- | --- |
| NCC/C(=C\NN)c1cnsc1 | 1.687 |
| C1CS[C@@H](CCc2nnn[nH]2)C1 | 0.936 |
| CSc1cc(CN)nc(CN)n1 | 0.000 |

C12H14O2 (±0.03 eV)

| isomer | ΔH relative to the lowest isomer listed (eV) |
| --- | --- |
| O=C(c1ccccc1)C1CCOCC1 | 1.417 |
| c1cc2c(c3c1CCO3)CCCCO2 | 1.568 |
| O=C(Oc1ccccc1)C1CCCC1 | 0.910 |
| C[C@@H]1CCCc2ccc(C(=O)O)cc21 | 0.000 |
| C[C@@H]1CCCc2cc(C(=O)O)ccc21 | 0.005 |
| C=Cc1ccccc1C(=O)COCC | 2.303 |
| COC(=O)c1cccc2c1CCCC2 | 0.606 |
| CCOC#Cc1ccc(OC)cc1C | 3.784 |

C8H14FOP (±0.009 eV)

| isomer | ΔH relative to the lowest isomer listed (eV) |
| --- | --- |
| C=C[C@@H](O/C=C/CF)P(C)C | 0.032 |
| C=C[C@@H](O/C=C\CF)P(C)C | 0.000 |

C9H12ClN3O (±0.03 eV)

| isomer | ΔH relative to the lowest isomer listed (eV) |
| --- | --- |
| CN(C)NC(=O)Nc1ccc(Cl)cc1 | 0.973 |
| N[C@@H](CCl)C(=O)NCc1ccncc1 | 0.229 |
| Nc1ccc([C@@H](N)C(=O)NCCl)cc1 | 0.000 |

C4H8BrNO2 (±0.008 eV)

| isomer | ΔH relative to the lowest isomer listed (eV) |
| --- | --- |
| N[C@@](O)(Br)C[C@H]1CO1 | 0.000 |
| N[C@@](O)(Br)C[C@@H]1CO1 | 0.087 |

C10H12ClN3O3S (±0.03 eV)

| isomer | ΔH relative to the lowest isomer listed (eV) |
| --- | --- |
| CSc1c(NOC(C)=O)ncc(NC(C)=O)c1Cl | 0.082 |
| OCCc1onnc1CCc1nc(SCCl)co1 | 1.368 |
| Nc1ccccc1S(=O)(=O)N[C@@H]1[C@H](Cl)CN1C=O | 0.000 |